**Computed conformers of Fc1ccc([C@@H]2CC[C@H](OC(F)(F)F)CC2)cc1 (isolated molecules, atoms numbered as in the SMILES, hydrogens last, ±0.004 eV)**

conformer	shape	ΔE (eV)
1	C4-C5-C6-C7 -117°; C8-C9-O10-C11 104°; C9-O10-C11-F12 62°; C5 on C6 equatorial; O10 on C9 axial	0.000
2	C4-C5-C6-C7 -117°; C8-C9-O10-C11 67°; C9-O10-C11-F12 41°; C5 on C6 equatorial; O10 on C9 axial	0.027
3	C4-C5-C6-C7 -4°; C8-C9-O10-C11 132°; C9-O10-C11-F12 57°; C5 on C6 axial; O10 on C9 equatorial	0.105
4	C4-C5-C6-C7 178°; C8-C9-O10-C11 173°; C9-O10-C11-F12 78°; C5 on C6 axial; O10 on C9 equatorial	0.140
5	C4-C5-C6-C7 -114°; C8-C9-O10-C11 106°; C9-O10-C11-F12 63°; C5 on C6 axial; O10 on C9 equatorial	0.166